# Dissociation curves (calculated, gas phase, molecules kept rigid in the shapes that they have in contact, zero with the same shapes far apart, from a machine-learned potential, ±0.1 kcal/mol)

## N[C@@H](O)Cl and O (water), H···O

distance (Å)	interaction energy (kcal/mol)
1.50	-3.4
1.70	-8.3
1.90	-9.4
2.10	-8.8
2.30	-7.6
2.60	-5.7
2.90	-4.1
3.40	-2.2
3.90	-1.2
4.90	-0.4
5.90	-0.1
7.90	0.0

## CB(C)CCCl and C#N (hydrogen cyanide), Cl···H

distance (Å)	interaction energy (kcal/mol)
2.19	-2.2
2.39	-3.6
2.59	-3.9
2.79	-3.8
2.99	-3.4
3.29	-2.7
3.59	-2.2
4.09	-1.4
4.59	-0.9
5.59	-0.4
6.59	-0.2
8.59	-0.1

## O[C@@H]1O[C@@H]1F and Cc1ccccc1 (toluene), H···C

distance (Å)	interaction energy (kcal/mol)
2.10	-2.9
2.30	-4.8
2.50	-5.3
2.70	-5.0
2.90	-4.4
3.20	-3.5
3.50	-2.6
4.00	-1.6
4.50	-1.0
5.50	-0.4
6.50	-0.2
8.50	0.0

## CC[C@@H](Cl)CF and OC=O, F···H

distance (Å)	interaction energy (kcal/mol)
1.44	-1.2
1.64	-5.9
1.84	-6.9
2.04	-6.4
2.24	-5.5
2.54	-4.1
2.84	-3.0
3.34	-1.8
3.84	-1.1
4.84	-0.5
5.84	-0.2
7.84	-0.1

## NC(=O)[C@@H]1CN1 and Cc1ccccc1 (toluene), C···C

distance (Å)	interaction energy (kcal/mol)
3.15	-3.0
3.35	-5.3
3.55	-5.9
3.75	-5.5
3.95	-4.9
4.25	-3.8
4.55	-2.9
5.05	-1.9
5.55	-1.2
6.55	-0.5
7.55	-0.3
9.55	-0.1

## C[SiH2]C#N and CC(C)=O (acetone), Si···O

distance (Å)	interaction energy (kcal/mol)
2.75	-3.3
2.95	-5.4
3.15	-5.9
3.35	-5.6
3.55	-5.0
3.85	-4.0
4.15	-3.1
4.65	-2.1
5.15	-1.4
6.15	-0.7
7.15	-0.4
9.15	-0.2